Bond dissociation enthalpies (computed, gas phase, 298.15 K, ±0.02 eV)

N#Cc1ccc(C=O)s1

bond: radicals formed | bond dissociation enthalpy (eV)
- C-H: N#Cc1ccc([C]=O)s1 + [H] | 3.940
- C-C: N#Cc1cc[c]s1 + [CH]=O | 4.466
- C-H: N#Cc1c[c]c(C=O)s1 + [H] | 5.064
- C-H: N#Cc1[c]cc(C=O)s1 + [H] | 5.090
- C-C: [C]#N + O=Cc1cc[c]s1 | 5.854

N#Cc1ccc(CN)s1

- C-N: [CH2]c1ccc(C#N)s1 + [NH2] | 3.027
- C-H: N#Cc1ccc([CH]N)s1 + [H] | 3.356
- N-H: N#Cc1ccc(C[NH])s1 + [H] | 4.363
- C-C: N#Cc1cc[c]s1 + [CH2]N | 4.373
- C-H: N#Cc1c[c]c(CN)s1 + [H] | 4.999
- C-H: N#Cc1[c]cc(CN)s1 + [H] | 5.063
- C-C: [C]#N + NCc1cc[c]s1 | 5.941